## Calculated electron affinities of radicals (isolated molecules, 298.15 K, from a machine-learned potential, ±0.5 kcal/mol)

| radical | anion | electron affinity (kcal/mol) |
| --- | --- | --- |
| C[CH]S(=O)(=O)NC | C[CH-]S(=O)(=O)NC | 43.0 |
| CCS(=O)(=O)[N]C | CCS(=O)(=O)[N-]C | 64.8 |
| C[CH]C(=O)N(C)CC(N)=O | C[CH-]C(=O)N(C)CC(N)=O | 43.7 |
| CCC(=O)N(C)[CH]C(N)=O | CCC(=O)N(C)[CH-]C(N)=O | 44.5 |
| CCC(=O)N(C)CC([NH])=O | CCC(=O)N(C)CC([NH-])=O | 74.6 |
| [NH]C(=O)c1cccc(NC(=O)CBr)c1 | [NH-]C(=O)c1cccc(NC(=O)CBr)c1 | 75.1 |
| NC(=O)c1cccc([N]C(=O)CBr)c1 | NC(=O)c1cccc([N-]C(=O)CBr)c1 | 75.3 |
| NC(=O)c1cccc(NC(=O)[CH]Br)c1 | NC(=O)c1cccc(NC(=O)[CH-]Br)c1 | 56.0 |
| CSc1ccc2ccc([S])nc2c1 | CSc1ccc2ccc([S-])nc2c1 | 66.1 |